Enthalpies of homolysis (calculated, isolated molecules, 298.15 K, ±0.4 kcal/mol):

C=CC1CCC(CN)C1

bond	radicals formed	enthalpy of homolysis (kcal/mol)
C-H	[CH]=CC1CCC(CN)C1 + hydrogen atom ([H])	111.1
C-H	C=[C]C1CCC(CN)C1 + hydrogen atom ([H])	107.9
N-H	C=CC1CCC(C[NH])C1 + hydrogen atom ([H])	99.6
C-C	vinyl radical ([CH]=C) + NCC1C[CH]CC1	97.4
C-H	C=CC1[CH]C(CN)CC1 + hydrogen atom ([H])	96.9
C-H	C=CC1[CH]CC(CN)C1 + hydrogen atom ([H])	96.8
C-H	C=CC1C[CH]C(CN)C1 + hydrogen atom ([H])	96.5
C-H	C=CC1CC[C](CN)C1 + hydrogen atom ([H])	95.7
C-H	C=CC1CCC([CH]N)C1 + hydrogen atom ([H])	92.0
C-N	[CH2]C1CCC(C=C)C1 + amino radical ([NH2])	85.5
C-H	C=C[C]1CCC(CN)C1 + hydrogen atom ([H])	81.3
C-C	C=CC1C[CH]CC1 + [CH2]N	78.8

c1n[nH]c2c1CCS2

bond	radicals formed	enthalpy of homolysis (kcal/mol)
C-H	[c]1n[nH]c2c1CCS2 + hydrogen atom ([H])	116.7
N-H	C1=N[N]C2=C1CCS2 + hydrogen atom ([H])	95.4
C-H	[CH]1Cc2cn[nH]c2S1 + hydrogen atom ([H])	91.5
C-H	[CH]1CSc2[nH]ncc21 + hydrogen atom ([H])	87.5

S=CCC1CCC1

bond	radicals formed	enthalpy of homolysis (kcal/mol)
C-H	S=CCC1[CH]CC1 + hydrogen atom ([H])	100.3
C-H	S=CCC1C[CH]C1 + hydrogen atom ([H])	100.0
C-H	S=CC[C]1CCC1 + hydrogen atom ([H])	97.7
C-H	S=[C]CC1CCC1 + hydrogen atom ([H])	91.6
C-C	[CH]=S + [CH2]C1CCC1	84.4
C-H	S=C[CH]C1CCC1 + hydrogen atom ([H])	77.9
C-C	[CH2]C=S + [CH]1CCC1	71.1

C=CCC(C)CS

bond	radicals formed	enthalpy of homolysis (kcal/mol)
C-H	[CH]=CCC(C)CS + hydrogen atom ([H])	111.6
C-H	C=[C]CC(C)CS + hydrogen atom ([H])	107.6
C-H	[CH2]C(CS)CC=C + hydrogen atom ([H])	102.0
C-C	vinyl radical ([CH]=C) + [CH2]C(C)CS	101.3
C-H	C=CC[C](C)CS + hydrogen atom ([H])	95.5
C-H	C=CCC(C)[CH]S + hydrogen atom ([H])	94.7
C-C	C=CC[CH]CS + methyl radical ([CH3])	88.0
S-H	C=CCC(C)C[S] + hydrogen atom ([H])	86.7
C-H	C=C[CH]C(C)CS + hydrogen atom ([H])	86.2
C-C	C=CC[CH]C + [CH2]S	83.0
C-S	[CH2]C(C)CC=C + sulfanyl radical ([SH])	75.5
C-C	allyl radical ([CH2]C=C) + C[CH]CS	72.9

C=Cc1ccc(Cl)s1

bond	radicals formed	enthalpy of homolysis (kcal/mol)
C-C	vinyl radical ([CH]=C) + Clc1cc[c]s1	122.1
C-H	C=Cc1c[c]c(Cl)s1 + hydrogen atom ([H])	117.2
C-H	C=Cc1[c]cc(Cl)s1 + hydrogen atom ([H])	115.6
C-H	[CH]=Cc1ccc(Cl)s1 + hydrogen atom ([H])	111.7
C-H	C=[C]c1ccc(Cl)s1 + hydrogen atom ([H])	101.7
C-Cl	C=Cc1cc[c]s1 + chlorine atom ([Cl])	97.9

CC#CC1=CC1

bond	radicals formed	enthalpy of homolysis (kcal/mol)
C-C	[C]#CC + [C]1=CC1	137.5
C-C	methyl radical ([CH3]) + [C]#CC1=CC1	123.5
C-H	CC#CC1=[C]C1 + hydrogen atom ([H])	107.8
C-H	CC#CC1=C[CH]1 + hydrogen atom ([H])	99.3
C-H	[CH2]C#CC1=CC1 + hydrogen atom ([H])	87.2

C=CCCCCN

bond	radicals formed	enthalpy of homolysis (kcal/mol)
C-H	[CH]=CCCCCN + hydrogen atom ([H])	111.1
C-H	C=[C]CCCCN + hydrogen atom ([H])	107.6
C-C	vinyl radical ([CH]=C) + [CH2]CCCN	100.3
C-H	C=CCC[CH]CN + hydrogen atom ([H])	99.2
N-H	C=CCCCC[NH] + hydrogen atom ([H])	99.2
C-H	C=CC[CH]CCN + hydrogen atom ([H])	99.1
C-H	C=CCCC[CH]N + hydrogen atom ([H])	92.1
C-C	[CH2]CC=C + [CH2]CN	89.3
C-N	[CH2]CCCC=C + amino radical ([NH2])	85.3
C-H	C=C[CH]CCCN + hydrogen atom ([H])	85.1
C-C	[CH2]CCC=C + [CH2]N	81.8
C-C	allyl radical ([CH2]C=C) + [CH2]CCN	74.3

Fc1cnco1

bond	radicals formed	enthalpy of homolysis (kcal/mol)
C-F	fluorine atom ([F]) + [c]1cnco1	129.9
C-H	Fc1[c]nco1 + hydrogen atom ([H])	121.0
C-H	Fc1cn[c]o1 + hydrogen atom ([H])	119.4